## Calculated reaction thermochemistry (gas phase, 298.15 K, ±1.3 to 4 kJ/mol)

| reaction | type | heat of reaction (kJ/mol) |
| --- | --- | --- |
| C=CC(C=O)C(C)(C)C + water, O -> CC(O)C(C=O)C(C)(C)C | addition of water to the C=C bond | -49.2 |
| Cc1ccc(-c2ccccc2)cc1C(N)=O + chlorine, ClCl -> Cc1cc(Cl)c(-c2ccccc2)cc1C(N)=O + hydrogen chloride, Cl | chlorination of the aromatic ring | -116.1 |
| FC1CCC1F + hydrogen, [H][H] -> CC(F)C(C)F | opening of the four-membered ring with hydrogen | -150.2 |
| CC(=O)NN1CCC(Cl)CC1 + methane, C -> ethane, CC + O=CNN1CCC(Cl)CC1 | exchange of groups with methane | 34.9 |
| N=C[SiH3] + hydrogen, [H][H] -> NC[SiH3] | hydrogenation of the C=N bond | -109.4 |
| C=CC1CCC(C(=O)O)C(N)C1 + hydrogen chloride, Cl -> NC1CC(CCCl)CCC1C(=O)O | addition of hydrogen chloride to the C=C bond | -63.1 |
| CC(C)CCCCCF + chlorine, ClCl -> CC(C)CCCCC(F)Cl + hydrogen chloride, Cl | chlorination of a saturated carbon | -132.7 |